# Computed bonds broken and formed (gas phase, 298.15 K, bond dissociation enthalpies in kcal/mol, from a machine-learned potential, ±0.5 kcal/mol)

O=C(O)C1CCSCS1 + hydrogen chloride, Cl -> O=C(O)C1CCSC(Cl)S1 + hydrogen, [H][H]
Broken: C-H in O=C(O)C1CCSCS1 89.7, Cl-H in hydrogen chloride, Cl 103.0
Formed: C-Cl in O=C(O)C1CCSC(Cl)S1 69.4, H-H in hydrogen, [H][H] 104.1
ΔH = 192.7 - 173.5 = 19.2 kcal/mol